# Calculated reaction enthalpies from bond strengths (gas phase, 298.15 K, bond dissociation enthalpies in kJ/mol, ±2 kJ/mol)

COC(=O)n1cnnn1 + BrBr → COC(=O)n1nnnc1Br + Br: ΔH -10.3 kJ/mol
  broken: C-H in COC(=O)n1cnnn1 510.7, Br-Br in BrBr 192.5
  formed: C-Br in COC(=O)n1nnnc1Br 348.8, H-Br in Br 364.7